**Computed reaction enthalpies from bond strengths (isolated molecules, 298.15 K, bond dissociation enthalpies in kcal/mol, ±0.6 kcal/mol)**

NC(=O)CC=Cc1cccc(C(N)=O)c1 + chloromethane, CCl -> CC=CCC(N)=O + NC(=O)c1cccc(Cl)c1
Broken: C-C in NC(=O)CC=Cc1cccc(C(N)=O)c1 120.1, C-Cl in chloromethane, CCl 83.6
Formed: C-C in CC=CCC(N)=O 102.5, C-Cl in NC(=O)c1cccc(Cl)c1 96.7
ΔH = 203.7 - 199.2 = 4.5 kcal/mol